Reaction thermochemistry (computed, gas phase, 298.15 K, from a machine-learned potential, ±0.8 kcal/mol)

reaction: type | reaction enthalpy (kcal/mol)
CC(C#N)(CCl)CCc1ccccc1 + hydrogen chloride, Cl -> CC(C)(C#N)CCc1ccccc1 + chlorine, ClCl: reverse of the chlorination of a saturated carbon | 27.3